## Calculated enthalpies of isomers (isolated molecules, 298.15 K)

### C13H15N (±1 kJ/mol)

isomer: ΔH relative to the lowest isomer listed (kJ/mol)
Nc1ccc(/C=C/C=C/C2CC2)cc1: 0.0
Nc1ccc(/C=C/C=C\C2CC2)cc1: 5.3
Nc1ccc(/C=C\C=C\C2CC2)cc1: 9.4
Nc1ccc(/C=C\C=C/C2CC2)cc1: 16.3

### C8H15F3NP (±1 kJ/mol)

CP(C)[C@H]1NCCC[C@@H]1C(F)(F)F: 0.0
CP(C)[C@H]1NCCC[C@H]1C(F)(F)F: 0.8

### C13H17FN4O2 (±4 kJ/mol)

CC(=O)Nc1ccc(C(=O)N[C@]2(F)CCC[C@@H]2N)nc1: 0.0
CC[C@](C)(c1nc2cccc(NN)c2o1)[C@H](F)C(N)=O: 136.6
COc1c(O)nc2c(C(C)C)nc(F)nc2c1N(C)C: 148.7
CC(C)c1nnncc1C(=O)N[C@H]1C[C@H](F)[C@@H](C=O)C1: 276.8
C[C@H](O[C@@]12CCC[C@]1(/N=N/c1ccc(F)[nH]1)C2)C(N)=O: 304.4
O=[N+]([O-])c1cncc(/C=C/[C@H]2CNCCCC[C@@H]2F)n1: 506.0
C=C[C@]1(O)[C@H](C#Cc2nnn[nH]2)CCC[C@H](F)[C@H]1OC: 513.2

### C13H12N2S (±3 kJ/mol)

N#Cc1ccc([C@H](N)Cc2cccs2)cc1: 0.0
N#C[C@](N)(Cc1ccccc1)c1cccs1: 10.6
CN(C)c1ccc(-c2ccc(C#N)cc2)s1: 38.0